A distorted molecule: calculated positions (Å) and forces (eV/Å, ±0.009); atoms in the order of the SMILES, hydrogens last

FC(F)CO/C=C\c1ccc(C(F)(F)F)cc1:

Energy above the relaxed shape: 7.546 eV

26
positions, forces
F -2.743 -2.395 4.083 0.424 -1.934 1.014
C -1.775 -1.985 3.251 0.003 4.274 2.703
F -0.547 -2.489 3.299 1.018 -1.063 1.916
C -2.170 -2.121 1.949 -9.971 -5.536 -3.986
O -1.506 -1.513 1.023 2.556 2.588 -3.541
C -0.406 -2.213 0.509 -5.756 -1.102 4.573
C 0.518 -1.753 -0.158 6.209 5.881 -5.692
C 0.623 -0.210 -0.798 4.498 -6.679 0.180
C 1.883 -0.078 -1.623 -8.300 8.492 2.127
C 2.080 1.247 -1.978 1.393 3.840 -0.291
C 1.101 2.447 -1.545 4.565 -7.134 -2.930
C 1.421 3.720 -2.098 -8.676 -0.353 -4.291
F 0.452 4.582 -1.738 0.442 0.253 -0.296
F 1.349 3.867 -3.800 -0.237 -0.990 3.648
F 2.497 4.155 -1.942 8.008 3.099 1.482
C 0.029 1.963 -0.925 -2.022 7.032 -0.892
C -0.184 0.771 -0.443 -2.333 -3.616 1.296
H -1.786 -0.900 3.473 1.107 -0.283 0.095
H -2.430 -3.259 1.637 1.333 1.733 1.026
H -3.468 -1.911 1.906 3.647 0.462 0.070
H -0.427 -3.145 0.943 0.404 -2.226 0.482
H 1.442 -2.351 -0.318 -1.110 0.365 -0.144
H 2.532 -0.748 -1.608 5.387 -5.887 -0.594
H 3.046 1.698 -2.529 -2.135 -1.623 1.173
H -0.727 2.732 -0.851 -0.479 -0.057 0.652
H -1.089 0.477 0.066 0.023 0.466 0.222

Bond to hydrogen, length, relaxed length, force on H away from its neighbour:
C2–H18 1.108 1.089 -0.269
C4–H19 1.208 1.093 -2.184
C4–H20 1.316 1.087 -3.527
C6–H21 1.028 1.082 2.213
C7–H22 1.112 1.082 -1.098
C9–H23 0.933 1.082 7.966
C10–H24 1.200 1.080 -2.867
C16–H25 1.081 1.079 0.339
C17–H26 1.079 1.077 -0.042